Deprotonation enthalpy by substituent (computed, gas phase, 298.15 K, machine-learned potential, ±2 kJ/mol):

substituent	molecule	product	deprotonation enthalpy (kJ/mol)
hydroxy	CC(=O)OCC(=O)C(O)O	CC(=O)OCC(=O)C([O-])O	1471.5
carbamoyl	CC(=O)OCC(=O)C(O)C(N)=O	CC(=O)OCC(=O)C([O-])C(N)=O	1480.6
hydroxymethyl	CC(=O)OCC(=O)C(O)CO	CC(=O)OCC(=O)C([O-])CO	1502.9
ethyl	CCC(O)C(=O)COC(C)=O	CCC([O-])C(=O)COC(C)=O	1505.1
H	CC(=O)OCC(=O)CO	CC(=O)OCC(=O)C[O-]	1512.4